Distorted molecules, computed positions (Å) and forces (eV/Å, ±0.009). Atoms in the order of the SMILES, hydrogens last

C[S@@](=O)/C=C/[C@@H](O)C1CC1

Energy above the relaxed shape: 0.330 eV

22
positions, forces
C -2.341 -1.366 3.072 -0.009 -0.018 0.000
S -2.661 -0.291 1.665 -0.009 -0.003 0.006
O -2.396 1.096 2.115 0.004 -0.008 -0.004
C -1.263 -0.821 0.714 -0.016 -0.008 0.010
C -0.328 0.065 0.394 0.018 -0.045 0.027
C 0.858 -0.236 -0.464 -0.278 0.097 0.259
O 0.855 -1.619 -0.779 0.021 0.020 -0.044
C 0.850 0.613 -1.706 -0.746 -0.427 0.988
C 1.471 1.976 -1.657 -0.207 0.833 1.117
C 2.157 0.866 -2.302 -0.083 0.253 -5.796
H -3.134 -1.192 3.794 -0.007 0.006 0.002
H -1.373 -1.099 3.490 0.009 0.003 -0.006
H -2.354 -2.403 2.740 0.003 0.010 0.006
H -1.255 -1.849 0.377 -0.005 -0.001 -0.001
H -0.426 1.082 0.761 -0.001 0.008 0.005
H 1.762 0.013 0.109 -0.019 0.013 -0.023
H 1.487 -1.749 -1.489 -0.001 -0.017 0.004
H -0.029 0.492 -2.325 0.156 -0.067 -0.101
H 1.910 2.288 -0.721 -0.241 0.115 0.156
H 1.003 2.765 -2.224 0.155 -0.060 -0.122
H 3.052 0.451 -1.970 1.151 -0.559 0.984
H 2.153 0.911 -3.487 0.103 -0.143 2.532

Bond to hydrogen, length, relaxed length, force on H away from its neighbour:
C1–H11 1.086 1.086 0.007
C1–H12 1.088 1.088 0.006
C1–H13 1.089 1.089 -0.011
C4–H14 1.082 1.082 0.001
C5–H15 1.086 1.086 0.009
C6–H16 1.099 1.099 -0.025
O7–H17 0.959 0.959 -0.001
C8–H18 1.082 1.082 -0.061
C9–H19 1.080 1.080 0.070
C9–H20 1.078 1.078 -0.047
C10–H21 1.041 1.082 1.526
C10–H22 1.186 1.079 -2.536

COC(=O)/N=C/C=C/C(C)=O

Energy above the relaxed shape: 1.358 eV

20
positions, forces
C 2.174 -4.145 -0.664 -0.018 -0.044 -0.014
O 2.008 -2.724 -0.638 -0.058 0.166 0.009
C 1.020 -2.309 0.151 -0.291 0.065 0.048
O 0.320 -3.028 0.816 0.091 0.345 -0.077
N 0.955 -0.896 0.111 7.717 -2.509 -0.290
C -0.055 -0.290 0.161 -10.724 -4.197 0.425
C -0.443 1.017 0.175 1.194 3.938 -0.008
C -1.677 1.541 0.182 -0.070 -0.545 -0.001
C -1.975 2.994 0.171 0.051 0.142 0.010
C -0.832 3.974 0.207 0.017 -0.002 0.001
O -3.133 3.361 0.138 0.083 -0.104 0.003
H 2.447 -4.508 0.323 -0.002 0.007 -0.001
H 1.254 -4.628 -0.982 0.004 0.004 0.003
H 2.971 -4.330 -1.375 -0.006 0.015 0.017
H -1.107 -1.068 0.218 2.143 1.949 -0.125
H 0.445 1.636 0.162 -0.137 0.815 0.007
H -2.552 0.900 0.186 0.030 -0.056 -0.003
H -0.173 3.826 -0.649 -0.008 -0.007 0.012
H -0.239 3.829 1.109 0.000 0.002 -0.016
H -1.233 4.981 0.189 -0.015 0.017 0.003

Bond to hydrogen, length, relaxed length, force on H away from its neighbour:
C1–H12 1.086 1.086 -0.004
C1–H13 1.087 1.087 -0.006
C1–H14 1.084 1.084 -0.018
C6–H15 1.310 1.092 -2.885
C7–H16 1.083 1.083 0.354
C8–H17 1.085 1.085 0.009
C10–H18 1.090 1.090 -0.013
C10–H19 1.089 1.089 -0.014
C10–H20 1.084 1.084 0.021